Computed bond dissociation enthalpies (gas phase, 298.15 K, from a machine-learned potential, ±2 kJ/mol)

O=C(NCBr)NCc1ccccc1

| bond | radicals formed | bond dissociation enthalpy (kJ/mol) |
| --- | --- | --- |
| C-Br | [CH2]NC(=O)NCc1ccccc1 + [Br] | 277.2 |
| C-N | [NH]C(=O)NCBr + [CH2]c1ccccc1 | 335.4 |
| C-H | O=C(N[CH]c1ccccc1)NCBr + [H] | 347.9 |
| C-N | [NH]C(=O)NCc1ccccc1 + [CH2]Br | 383.7 |
| C-N | O=[C]NCc1ccccc1 + [NH]CBr | 398.1 |
| C-H | O=C(N[CH]Br)NCc1ccccc1 + [H] | 404.5 |
| C-N | O=[C]NCBr + [NH]Cc1ccccc1 | 406.6 |
| C-C | [CH2]NC(=O)NCBr + [c]1ccccc1 | 406.7 |
| N-H | O=C([N]Cc1ccccc1)NCBr + [H] | 432.5 |
| N-H | O=C([N]CBr)NCc1ccccc1 + [H] | 434.2 |
| C-H | O=C(NCBr)NCc1[c]cccc1 + [H] | 470.3 |
| C-H | O=C(NCBr)NCc1c[c]ccc1 + [H] | 470.9 |
| C-H | O=C(NCBr)NCc1cc[c]cc1 + [H] | 471.8 |

NC(=O)C1CCN(CO)C(=O)C1

| bond | radicals formed | bond dissociation enthalpy (kJ/mol) |
| --- | --- | --- |
| C-C | N[C]=O + O=C1C[CH]CCN1CO | 359.5 |
| C-H | NC(=O)C1C[CH]N(CO)C(=O)C1 + [H] | 381.4 |
| C-H | NC(=O)[C]1CCN(CO)C(=O)C1 + [H] | 386.2 |
| C-H | NC(=O)C1CCN([CH]O)C(=O)C1 + [H] | 387.5 |
| C-O | [CH2]N1CCC(C(N)=O)CC1=O + [OH] | 388.2 |
| C-H | NC(=O)C1[CH]C(=O)N(CO)CC1 + [H] | 391.7 |
| C-N | NC(=O)C1CC[N]C(=O)C1 + [CH2]O | 396.8 |
| C-N | [NH2] + O=[C]C1CCN(CO)C(=O)C1 | 415.9 |
| C-H | NC(=O)C1[CH]CN(CO)C(=O)C1 + [H] | 420.9 |
| O-H | NC(=O)C1CCN(C[O])C(=O)C1 + [H] | 449.1 |
| N-H | [NH]C(=O)C1CCN(CO)C(=O)C1 + [H] | 469.8 |

COC1c2nnc(Cc3ccccn3)nc2CC(N(C)C)C1OC

| bond | radicals formed | bond dissociation enthalpy (kJ/mol) |
| --- | --- | --- |
| C-O | C[O] + COC1[CH]c2nnc(Cc3ccccn3)nc2CC1N(C)C | 313.6 |
| C-N | COC1[CH]Cc2nc(Cc3ccccn3)nnc2C1OC + C[N]C | 321.8 |
| C-N | C[N]C1Cc2nc(Cc3ccccn3)nnc2C(OC)C1OC + [CH3] | 321.9 |
| C-O | COC1c2nnc(Cc3ccccn3)nc2CC(N(C)C)C1[O] + [CH3] | 346.2 |
| C-O | [CH3] + COC1C([O])c2nnc(Cc3ccccn3)nc2CC1N(C)C | 350.3 |
| C-H | CO[C]1c2nnc(Cc3ccccn3)nc2CC(N(C)C)C1OC + [H] | 352.0 |
| C-O | COC1[CH]C(N(C)C)Cc2nc(Cc3ccccn3)nnc21 + C[O] | 354.6 |
| C-H | COC1c2nnc([CH]c3ccccn3)nc2CC(N(C)C)C1OC + [H] | 357.4 |
| C-H | COC1c2nnc(Cc3ccccn3)nc2[CH]C(N(C)C)C1OC + [H] | 367.6 |
| C-C | [CH2]c1nnc2c(n1)CC(N(C)C)C(OC)C2OC + [c]1ccccn1 | 374.7 |
| C-H | COC1[C](N(C)C)Cc2nc(Cc3ccccn3)nnc2C1OC + [H] | 376.5 |
| C-H | [CH2]N(C)C1Cc2nc(Cc3ccccn3)nnc2C(OC)C1OC + [H] | 382.5 |
| C-C | COC1c2nn[c]nc2CC(N(C)C)C1OC + [CH2]c1ccccn1 | 385.0 |
| C-H | CO[C]1C(OC)c2nnc(Cc3ccccn3)nc2CC1N(C)C + [H] | 392.5 |
| C-H | [CH2]OC1c2nnc(Cc3ccccn3)nc2CC(N(C)C)C1OC + [H] | 404.9 |
| C-H | [CH2]OC1C(OC)c2nnc(Cc3ccccn3)nc2CC1N(C)C + [H] | 405.6 |
| C-H | COC1c2nnc(Cc3ccc[c]n3)nc2CC(N(C)C)C1OC + [H] | 448.6 |
| C-H | COC1c2nnc(Cc3c[c]ccn3)nc2CC(N(C)C)C1OC + [H] | 468.1 |
| C-H | COC1c2nnc(Cc3[c]cccn3)nc2CC(N(C)C)C1OC + [H] | 470.8 |
| C-H | COC1c2nnc(Cc3cc[c]cn3)nc2CC(N(C)C)C1OC + [H] | 474.3 |

O=C(O)CCC(=O)CCc1ccccc1

| bond | radicals formed | bond dissociation enthalpy (kJ/mol) |
| --- | --- | --- |
| C-C | [CH2]C(=O)CCC(=O)O + [CH2]c1ccccc1 | 302.1 |
| C-C | [CH2]C(=O)O + [CH2]C(=O)CCc1ccccc1 | 341.6 |
| C-C | [CH2]CC(=O)O + O=[C]CCc1ccccc1 | 355.4 |
| C-C | O=[C]CCC(=O)O + [CH2]Cc1ccccc1 | 359.1 |
| C-H | O=C(O)CCC(=O)C[CH]c1ccccc1 + [H] | 373.8 |
| C-H | O=C(O)CCC(=O)[CH]Cc1ccccc1 + [H] | 386.2 |
| C-H | O=C(O)C[CH]C(=O)CCc1ccccc1 + [H] | 388.2 |
| C-C | O=[C]O + [CH2]CC(=O)CCc1ccccc1 | 391.8 |
| C-H | O=C(O)[CH]CC(=O)CCc1ccccc1 + [H] | 396.9 |
| C-C | [CH2]CC(=O)CCC(=O)O + [c]1ccccc1 | 428.4 |
| C-O | O=[C]CCC(=O)CCc1ccccc1 + [OH] | 458.0 |
| O-H | [O]C(=O)CCC(=O)CCc1ccccc1 + [H] | 458.4 |
| C-H | O=C(O)CCC(=O)CCc1[c]cccc1 + [H] | 468.4 |
| C-H | O=C(O)CCC(=O)CCc1c[c]ccc1 + [H] | 468.9 |
| C-H | O=C(O)CCC(=O)CCc1cc[c]cc1 + [H] | 472.8 |

O=C(C=CCC1CC1)CCO

| bond | radicals formed | bond dissociation enthalpy (kJ/mol) |
| --- | --- | --- |
| C-H | O=C(C=C[CH]C1CC1)CCO + [H] | 334.9 |
| C-C | [CH2]C=CC(=O)CCO + [CH]1CC1 | 341.0 |
| C-C | [CH2]C(=O)C=CCC1CC1 + [CH2]O | 348.3 |
| C-C | O=[C]C=CCC1CC1 + [CH2]CO | 359.1 |
| C-H | O=C([CH]CO)C=CCC1CC1 + [H] | 391.3 |
| C-H | O=C(C=CCC1CC1)C[CH]O + [H] | 397.4 |
| C-O | [CH2]CC(=O)C=CCC1CC1 + [OH] | 404.3 |
| C-C | O=[C]CCO + [CH]=CCC1CC1 | 411.5 |
| C-C | [CH]=CC(=O)CCO + [CH2]C1CC1 | 415.8 |
| C-H | O=C(C=CC[C]1CC1)CCO + [H] | 446.0 |
| O-H | [O]CCC(=O)C=CCC1CC1 + [H] | 449.9 |
| C-H | O=C(C=[C]CC1CC1)CCO + [H] | 451.6 |
| C-H | O=C(C=CCC1[CH]C1)CCO + [H] | 455.6 |
| C-H | O=C([C]=CCC1CC1)CCO + [H] | 459.4 |